## Ladder of single atoms of H, Na and O, Na7HO8, computed

Start (Å):
Na -0.02 1.39 -0.06
Na 0.02 2.97 0.04
Na 0.00 4.34 0.00
Na 0.05 5.73 0.05
Na -0.10 7.27 -0.02
Na 0.04 8.71 0.03
O 3.02 -0.06 0.01
O 2.99 1.36 -0.01
O 2.92 2.93 0.00
O 3.01 4.45 0.10
O 3.04 5.74 -0.05
O 3.03 7.21 0.01
O 3.05 8.61 0.03
H 1.61 1.60 -0.03
Na 1.53 4.63 -0.08
O 1.49 7.25 0.01

Relaxed: Na7HO8
Energy released: 60.6 eV, ±2%

Heated to 2200 K, 1.5 ps at each temperature: Na6HO8 and Na

---

## Pair of linked rings of single atoms of Be and O, Be12O12

Start (Å):
Be 2.90 0.02 0.01
Be 2.31 1.46 -0.03
O 1.33 2.39 0.12
Be 0.01 2.86 0.01
O -1.52 2.43 0.09
Be -2.36 1.27 0.03
O -2.73 -0.05 -0.11
O -2.32 -1.35 -0.01
Be -1.36 -2.46 0.06
Be 0.05 -2.73 -0.07
Be 1.31 -2.44 -0.11
O 2.33 -1.47 0.02
O 5.75 0.00 -0.05
O 5.17 -0.05 1.38
O 4.24 -0.03 2.20
O 2.79 0.06 2.67
Be 1.38 0.02 2.54
Be 0.47 0.13 1.40
Be 0.26 -0.00 -0.03
O 0.57 0.06 -1.38
O 1.42 -0.01 -2.40
Be 2.90 0.00 -2.69
O 4.17 -0.06 -2.31
Be 5.12 0.13 -1.32

Relaxed: Be12O12
Energy released: 3088 kJ/mol, ±2%

Heated to 2200 K, 1.5 ps at each temperature: Be6O7 and Be6O5

---

## Spiral of single atoms of C and F, C14F14

Start (Å):
C (-1.38, 0.01, 0.07); F (-1.13, -1.43, 0.05); C (0.10, -2.15, 0.05); F (1.49, -1.77, 0.08); C (2.37, -0.84, -0.03); F (2.75, 0.50, 0.02); C (2.35, 1.94, 0.04); F (1.43, 2.77, -0.04); C (0.12, 3.41, 0.06); F (-1.28, 3.21, -0.03); C (-2.55, 2.73, 0.15); F (-3.44, 1.57, 0.04); C (-4.04, 0.23, -0.07); F (-4.08, -1.12, 0.09); C (-3.82, -2.44, -0.00); F (-2.83, -3.59, 0.04); C (-1.54, -4.41, 0.05); F (-0.25, -4.74, -0.11); C (1.24, -4.79, 0.09); F (2.52, -4.27, -0.01); C (3.81, -3.55, -0.01); F (4.76, -2.35, -0.03); C (5.27, -1.24, 0.25); F (5.45, 0.20, 0.09); C (5.38, 1.68, 0.10); F (4.96, 2.97, -0.04); C (3.98, 4.17, 0.03); F (3.07, 5.15, 0.02)

Relaxed: 2 C2F2, C2F, 2 CF2 (difluorocarbene), 5 CF and C
Energy released: 6233 kJ/mol, ±2%

Relaxed positions (Å):
C -2.84 0.36 0.05
F -0.72 -2.36 0.37
C -1.14 -3.50 -0.03
F 2.18 -1.97 0.06
C 3.22 -1.21 -0.08
F 2.82 -0.02 0.24
C 3.19 3.91 0.17
F 2.47 2.88 -0.07
C -0.07 4.80 0.12
F -1.33 4.79 -0.08
C -4.61 4.51 0.83
F -4.11 3.46 0.32
C -4.07 0.08 0.04
F -5.11 -0.64 0.25
C -5.86 -3.87 -0.32
F -4.62 -3.62 -0.37
C -1.54 -4.56 -0.39
F -1.99 -5.70 -0.77
C 1.19 -6.38 0.39
F 2.28 -6.62 -0.22
C 4.55 -4.70 -0.46
F 6.31 -2.58 -0.68
C 6.30 -1.84 0.40
F 6.63 -0.66 -0.00
C 6.22 2.72 0.03
F 6.90 3.80 0.08
C 3.87 4.86 0.39
F 4.59 5.90 0.63

Heated to 2200 K, 1.5 ps at each temperature: C3F3, C3F2, 3 C2F2, CF2 and CF

---

## Spring of single atoms of Mg, Mg25

Start (Å):
Mg 3.37 -0.11 -0.01
Mg 2.46 2.00 0.45
Mg 0.88 3.05 0.85
Mg -1.13 3.13 1.19
Mg -2.81 1.70 1.82
Mg -3.35 -0.32 2.18
Mg -2.41 -2.25 2.54
Mg -0.69 -3.18 2.97
Mg 1.44 -2.96 3.55
Mg 2.86 -1.50 3.97
Mg 3.26 0.52 4.42
Mg 2.31 2.41 4.87
Mg 0.38 3.16 5.31
Mg -1.67 2.83 5.71
Mg -2.93 1.22 6.12
Mg -3.12 -0.87 6.77
Mg -1.97 -2.60 6.92
Mg -0.05 -3.21 7.46
Mg 1.85 -2.54 7.85
Mg 3.14 -0.97 8.29
Mg 3.11 1.22 8.74
Mg 1.84 2.81 9.14
Mg -0.36 3.28 9.67
Mg -2.03 2.43 10.11
Mg -3.27 0.64 10.50

Relaxed: Mg25
Energy released: 1182 kcal/mol, ±2%

Relaxed positions (Å):
Mg (3.83, -0.64, 4.24); Mg (2.12, 0.10, 2.02); Mg (0.62, 2.67, 2.29); Mg (-2.28, 2.66, 2.99); Mg (-4.69, 2.11, 4.83); Mg (-6.62, 0.07, 3.98); Mg (-3.67, -0.38, 3.08); Mg (-0.70, -0.14, 2.73); Mg (1.16, -2.36, 3.78); Mg (3.37, -3.20, 5.79); Mg (0.99, 0.27, 5.40); Mg (2.88, 2.38, 4.23); Mg (0.20, 3.31, 5.16); Mg (-2.64, 4.02, 5.81); Mg (-1.87, 0.92, 5.38); Mg (-4.35, -0.85, 5.95); Mg (-1.67, -2.19, 4.89); Mg (0.59, -2.42, 6.89); Mg (3.09, -0.67, 7.52); Mg (5.74, -1.40, 6.36); Mg (4.86, 1.46, 6.29); Mg (2.15, 2.42, 7.33); Mg (-0.85, 2.42, 7.85); Mg (0.66, 0.16, 8.89); Mg (-1.82, -0.82, 7.73)

Heated to 2200 K, 1.5 ps at each temperature: Mg15 and 10 Mg

---

## Stick-man of single atoms of O and Si, Si9O10

Start (Å):
O (1.84, 0.01, 0.04); Si (0.96, 1.66, -0.06); O (-0.93, 1.47, 0.05); Si (-1.80, -0.08, -0.06); O (-0.83, -1.55, -0.02); Si (0.80, -1.53, 0.08); O (-0.09, -3.64, 0.10); Si (-0.07, -5.56, -0.09); O (-0.04, -7.23, -0.04); Si (-4.24, -2.81, 0.13); O (-2.53, -3.16, 0.06); Si (2.54, -3.14, 0.02); O (4.31, -2.86, -0.03); Si (-2.98, -12.17, -0.07); O (-2.24, -10.78, -0.05); Si (-1.23, -9.32, -0.02); O (1.37, -9.37, -0.02); Si (2.21, -10.89, 0.03); O (3.02, -12.19, -0.02)

Relaxed: Si9O10
Energy released: 25.7 eV, ±2%

Heated to 2200 K, 1.5 ps at each temperature: Si5O5, Si3O4 and SiO

---

## Table of single atoms of O and P, P18O4

Start (Å):
P -3.74 -2.54 -0.03
P -2.04 -2.57 0.06
P -0.15 -2.48 -0.10
P 1.57 -2.59 0.01
P 3.43 -2.57 -0.13
P 3.87 -1.17 0.08
P 3.69 0.71 0.04
P 3.70 2.53 0.03
P 1.92 2.60 0.04
P 0.19 2.65 -0.10
P -1.59 2.52 -0.01
P -3.39 2.55 0.09
P -3.72 1.06 -0.02
P -3.72 -0.70 -0.01
O -3.90 -2.49 -1.93
O -3.71 -2.57 -3.74
P -3.80 2.48 -1.93
P -3.84 2.62 -3.85
O 3.79 -2.50 -1.98
O 3.84 -2.54 -3.80
P 3.82 2.40 -1.92
P 3.86 2.58 -3.85

Relaxed: P15, P3O2 and O2
Energy released: 1293 kcal/mol, ±2%

Relaxed positions (Å):
P (-3.79, -3.30, 0.10); P (-2.00, -4.03, 1.08); P (0.96, -1.75, -0.20); P (1.43, -0.94, -2.23); P (2.92, 0.45, -1.37); P (3.26, -0.96, 0.34); P (3.23, 0.72, 1.69); P (0.83, 3.22, -0.36); P (1.75, 1.30, 0.25); P (0.14, -0.09, 0.91); P (-1.70, 0.60, -0.07); P (-1.24, 2.69, 0.35); P (-2.29, 3.66, -1.33); P (-2.83, -2.29, 1.76); O (-2.95, -2.57, -1.31); O (-1.67, -2.86, -1.35); P (-2.56, 2.29, -2.81); P (-1.72, 0.33, -2.25); O (3.98, 0.39, -5.22); O (3.02, -0.32, -5.40); P (1.04, 2.72, -2.50); P (0.25, 0.75, -3.12)

Heated to 2200 K, 1.5 ps at each temperature: P15, P3 and 2 O2